**Bonds broken and formed, calculated (isolated molecules, 298.15 K, bond dissociation enthalpies in kJ/mol, machine-learned potential, ±2 kJ/mol)**

CSc1cc(F)on1 + N → CSN + Fc1ccno1; broken S-C in CSc1cc(F)on1 384, N-H in N 449; formed S-N in CSN 281, C-H in Fc1ccno1 488; ΔH 833 - 769 = 64 kJ/mol